Tautomers, calculated (gas phase, 298.15 K, ±0.5 kcal/mol)

tautomer A: tautomer B; ΔH (A to B) (kcal/mol); ΔG (A to B) (kcal/mol)
CC(=O)Nc1ccc(C=O)s1: C=C(O)N=C1C=CC(C=O)S1; 35.4; 35.9
CC(=O)Nc1ccc(C=O)s1: CC(=O)N=C1CC=C(C=O)S1; 16.1; 16.5
CC(=O)Nc1ccc(C=O)s1: C=C(O)Nc1ccc(C=O)s1; 24.5; 24.9
CC(=O)Nc1ccc(C=O)s1: C=C(O)N=C1C=CC(=CO)S1; 33.5; 34.4
CC(=O)Nc1ccc(N)s1: CC(=O)N=C1CC=C(N)S1; 8.8; 9.7
CC(=O)Nc1ccc(N)s1: C=C(O)N=C1CCC(=N)S1; 21.3; 22.5
CC(=O)Nc1ccc(N)s1: CC(=O)NC1=CCC(=N)S1; 6.6; 6.5
CC(=O)Nc1ccc(N)s1: C=C(O)N=C1CC=C(N)S1; 27.1; 28.1
CC(=O)Nc1ccc(O)s1: CC(=O)N=C1CCC(=O)S1; -6.8; -6.1
CC(=O)Nc1ccc(O)s1: C=C(O)NC1=CCC(=O)S1; 17.1; 17.6
CC(=O)Nc1ccc(O)s1: CC(O)=Nc1ccc(O)s1; 10.3; 10.7
CC(=O)Nc1ccc(O)s1: CC(=O)NC1=CCC(=O)S1; -6.9; -7.0
CC(=O)Nc1ccc(OC(C)=O)s1: C=C(O)Oc1ccc(N=C(C)O)s1; 33.7; 34.6
CC(=O)Nc1ccc(OC(C)=O)s1: CC(=O)Oc1ccc(N=C(C)O)s1; 9.9; 10.5
CC(=O)Nc1ccc(OC(C)=O)s1: C=C(O)Nc1ccc(OC(C)=O)s1; 24.5; 24.8
CC(=O)Nc1ccc(OC(C)=O)s1: C=C(O)OC1=CCC(=NC(C)=O)S1; 35.9; 36.8
CC(=O)Nc1ccc(S)s1: CC(=O)N=C1CC=C(S)S1; 12.6; 13.1
CC(=O)Nc1ccc(S)s1: C=C(O)N=C1CCC(=S)S1; 25.5; 26.7
CC(=O)Nc1ccc(S)s1: C=C(O)NC1=CCC(=S)S1; 33.1; 33.7
CC(=O)Nc1ccc(S)s1: CC(O)=Nc1ccc(S)s1; 10.0; 10.4
CC(=O)Nc1cccs1 (2-acetamidothiophene): CC(O)=Nc1cccs1; 9.8; 10.3
CC(=O)Nc1cccs1 (2-acetamidothiophene): CC(=O)N=C1CC=CS1; 13.4; 13.8
CC(=O)Nc1cccs1 (2-acetamidothiophene): C=C(O)N=C1CC=CS1; 31.5; 32.0
CC(=O)Nc1cccs1 (2-acetamidothiophene): C=C(O)Nc1cccs1; 24.6; 24.8
CC(=O)Oc1ccc(-c2ccncc2)s1: C=C(O)Oc1ccc(-c2ccncc2)s1; 25.9; 26.3